# Computed enthalpies of homolysis of FC(F)(F)Oc1ccc(Cc2ccccc2)o1 (isolated molecules, 298.15 K, machine-learned potential, ±0.6 kcal/mol)

bond	radicals formed	enthalpy of homolysis (kcal/mol)
C-F	fluorine atom, [F] + F[C](F)Oc1ccc(Cc2ccccc2)o1	128.1
C-H	FC(F)(F)Oc1[c]cc(Cc2ccccc2)o1 + hydrogen atom, [H]	121.5
C-H	FC(F)(F)Oc1c[c]c(Cc2ccccc2)o1 + hydrogen atom, [H]	120.3
C-O	[O]C(F)(F)F + [c]1ccc(Cc2ccccc2)o1	114.9
C-H	FC(F)(F)Oc1ccc(Cc2cc[c]cc2)o1 + hydrogen atom, [H]	113.0
C-H	FC(F)(F)Oc1ccc(Cc2c[c]ccc2)o1 + hydrogen atom, [H]	112.7
C-H	FC(F)(F)Oc1ccc(Cc2[c]cccc2)o1 + hydrogen atom, [H]	112.4
C-C	FC(F)(F)Oc1cc[c]o1 + benzyl radical, [CH2]c1ccccc1	100.5
C-C	[CH2]c1ccc(OC(F)(F)F)o1 + phenyl radical, [c]1ccccc1	87.2
C-H	FC(F)(F)Oc1ccc([CH]c2ccccc2)o1 + hydrogen atom, [H]	80.0
C-O	F[C](F)F + [O]c1ccc(Cc2ccccc2)o1	57.5